Calculated bond lengths and angles (gas phase, atoms numbered as in the SMILES, hydrogens last):

CO/C(=N\c1ccnnc1)[C@H]1CSc2nnsc2C1

| bond | length (Å) |
| --- | --- |
| C1-O2 | 1.432 |
| O2-C3 | 1.346 |
| C3=N4 | 1.269 |
| N4-C5 | 1.391 |
| C5:C6 | 1.382 |
| C6:C7 | 1.391 |
| C7:N8 | 1.332 |
| N8:N9 | 1.333 |
| N9:C10 | 1.326 |
| C3-C11 | 1.509 |
| C11-C12 | 1.533 |
| C12-S13 | 1.807 |
| S13-C14 | 1.747 |
| C14:N15 | 1.368 |
| N15:N16 | 1.286 |
| N16:S17 | 1.683 |
| S17:C18 | 1.695 |
| C18-C19 | 1.497 |
| C10:C5 | 1.403 |
| C19-C11 | 1.525 |
| C18:C14 | 1.373 |

| angle | value (degrees) |
| --- | --- |
| C1-O2-C3 | 120.8 |
| O2-C3-N4 | 130.4 |
| O2-C3-C11 | 109.1 |
| N4-C3-C11 | 120.5 |
| C3-N4-C5 | 127.7 |
| N4-C5-C6 | 122.3 |
| N4-C5-C10 | 121.3 |
| C6-C5-C10 | 116.0 |
| C5-C6-C7 | 117.1 |
| C6-C7-N8 | 124.5 |
| C7-N8-N9 | 118.5 |
| N8-N9-C10 | 119.9 |
| N9-C10-C5 | 124.1 |
| C3-C11-C12 | 108.9 |

O=C(O)[C@H]1CSCS1

| bond | length (Å) |
| --- | --- |
| O1=C2 | 1.202 |
| C2-O3 | 1.345 |
| C2-C4 | 1.510 |
| C4-C5 | 1.522 |
| C5-S6 | 1.799 |
| S6-C7 | 1.794 |
| C7-S8 | 1.817 |
| S8-C4 | 1.836 |

| angle | value (degrees) |
| --- | --- |
| O1-C2-O3 | 123.3 |
| O1-C2-C4 | 125.8 |
| O3-C2-C4 | 110.9 |
| C2-C4-C5 | 111.7 |
| C2-C4-S8 | 107.6 |
| C5-C4-S8 | 109.3 |
| C4-C5-S6 | 108.6 |
| C5-S6-C7 | 91.4 |
| S6-C7-S8 | 108.2 |
| C7-S8-C4 | 96.3 |

N#C[C@H]1OCC[C@H](O)[C@H]1NOC(F)F

| bond | length (Å) |
| --- | --- |
| N1#C2 | 1.157 |
| C2-C3 | 1.484 |
| C3-O4 | 1.402 |
| O4-C5 | 1.429 |
| C5-C6 | 1.516 |
| C6-C7 | 1.515 |
| C7-O8 | 1.411 |
| C7-C9 | 1.523 |
| C9-N10 | 1.457 |
| N10-O11 | 1.438 |
| O11-C12 | 1.373 |
| C12-F13 | 1.351 |
| C12-F14 | 1.332 |
| C9-C3 | 1.541 |

| angle | value (degrees) |
| --- | --- |
| N1-C2-C3 | 176.3 |
| C2-C3-O4 | 111.8 |
| C2-C3-C9 | 109.5 |
| O4-C3-C9 | 111.6 |
| C3-O4-C5 | 112.6 |
| O4-C5-C6 | 111.2 |
| C5-C6-C7 | 110.6 |
| C6-C7-O8 | 108.2 |
| C6-C7-C9 | 109.4 |
| O8-C7-C9 | 111.1 |
| C7-C9-N10 | 107.6 |
| C7-C9-C3 | 110.9 |
| N10-C9-C3 | 114.1 |
| C9-N10-O11 | 108.5 |

N#C[C@H]1OCC[C@H](O)[C@@H]1NOC(F)F

| bond | length (Å) |
| --- | --- |
| N1#C2 | 1.156 |
| C2-C3 | 1.478 |
| C3-O4 | 1.410 |
| O4-C5 | 1.431 |
| C5-C6 | 1.519 |
| C6-C7 | 1.525 |
| C7-O8 | 1.408 |
| C7-C9 | 1.529 |
| C9-N10 | 1.463 |
| N10-O11 | 1.438 |
| O11-C12 | 1.373 |
| C12-F13 | 1.350 |
| C12-F14 | 1.332 |
| C9-C3 | 1.535 |

| angle | value (degrees) |
| --- | --- |
| N1-C2-C3 | 178.2 |
| C2-C3-O4 | 111.8 |
| C2-C3-C9 | 110.7 |
| O4-C3-C9 | 110.5 |
| C3-O4-C5 | 112.6 |
| O4-C5-C6 | 111.1 |
| C5-C6-C7 | 110.2 |
| C6-C7-O8 | 112.7 |
| C6-C7-C9 | 110.3 |
| O8-C7-C9 | 111.2 |
| C7-C9-N10 | 108.0 |
| C7-C9-C3 | 110.3 |
| N10-C9-C3 | 110.4 |
| C9-N10-O11 | 108.0 |

CNC[Si](C)(C)c1ccnc(NN)c1C(C)(C)CC(=O)OC

| bond | length (Å) |
| --- | --- |
| C1-N2 | 1.455 |
| N2-C3 | 1.459 |
| C3-Si4 | 1.890 |
| Si4-C5 | 1.877 |
| Si4-C6 | 1.872 |
| Si4-C7 | 1.908 |
| C7:C8 | 1.414 |
| C8:C9 | 1.376 |
| C9:N10 | 1.335 |
| N10:C11 | 1.324 |
| C11-N12 | 1.406 |
| N12-N13 | 1.422 |
| C11:C14 | 1.428 |
| C14-C15 | 1.542 |
| C15-C16 | 1.524 |
| C15-C17 | 1.541 |
| C15-C18 | 1.553 |
| C18-C19 | 1.501 |
| C19=O20 | 1.209 |
| C19-O21 | 1.341 |
| O21-C22 | 1.435 |
| C14:C7 | 1.411 |

| angle | value (degrees) |
| --- | --- |
| C1-N2-C3 | 112.4 |
| N2-C3-Si4 | 115.0 |
| C3-Si4-C5 | 104.1 |
| C3-Si4-C6 | 102.4 |
| C3-Si4-C7 | 107.7 |
| C5-Si4-C6 | 112.1 |
| C5-Si4-C7 | 118.0 |
| C6-Si4-C7 | 110.8 |
| Si4-C7-C8 | 110.4 |
| Si4-C7-C14 | 131.6 |
| C8-C7-C14 | 117.1 |
| C7-C8-C9 | 120.4 |
| C8-C9-N10 | 122.3 |
| C9-N10-C11 | 117.8 |